Conformers, calculated (gas phase, atoms numbered as in the SMILES, hydrogens last, ±0.004 eV)

**C[S@](=O)[C@H]1CC[C@H](O)C1=O**

| conformer | shape | relative energy (eV) |
| --- | --- | --- |
| 1 | C1-S2-C4-C5 65°; C6-C7-O8-H20 -139°; hydrogen bond O8-H···O10 2.26 Å | 0.000 |
| 2 | C1-S2-C4-C5 169°; C6-C7-O8-H20 -143°; hydrogen bond O8-H···O10 2.28 Å | 0.006 |
| 3 | C1-S2-C4-C5 165°; C6-C7-O8-H20 -172° | 0.053 |
| 4 | C1-S2-C4-C5 75°; C6-C7-O8-H20 -175° | 0.098 |
| 5 | C1-S2-C4-C5 -82°; C6-C7-O8-H20 -138°; hydrogen bond O8-H···O10 2.23 Å | 0.159 |

**C[S@](=O)[C@H]1CC[C@@H](O)C1=O**

| conformer | shape | relative energy (eV) |
| --- | --- | --- |
| 1 | C1-S2-C4-C5 167°; C6-C7-O8-H20 142°; hydrogen bond O8-H···O10 2.27 Å | 0.000 |
| 2 | C1-S2-C4-C5 63°; C6-C7-O8-H20 73°; hydrogen bond O8-H···O3 1.91 Å | 0.044 |
| 3 | C1-S2-C4-C5 77°; C6-C7-O8-H20 135°; hydrogen bond O8-H···O10 2.24 Å | 0.068 |
| 4 | C1-S2-C4-C5 168°; C6-C7-O8-H20 171° | 0.111 |

**COC(=O)C[C@](N)(O)c1ccc(C(F)(F)F)cc1**

| conformer | shape | relative energy (eV) |
| --- | --- | --- |
| 1 | C1-O2-C3-O4 1°; O2-C3-C5-C6 -168°; C3-C5-C6-N7 64°; C5-C6-N7-H24 -66°; C5-C6-O8-H26 58°; hydrogen bond O8-H···O4 2.05 Å | 0.000 |
| 2 | C1-O2-C3-O4 0°; O2-C3-C5-C6 141°; C3-C5-C6-N7 180°; C5-C6-N7-H24 -68°; C5-C6-O8-H26 -43°; hydrogen bond O8-H···O4 1.92 Å | 0.024 |
| 3 | C1-O2-C3-O4 -1°; O2-C3-C5-C6 -122°; C3-C5-C6-N7 -69°; C5-C6-N7-H24 41°; C5-C6-O8-H26 85°; hydrogen bond N7-H···O4 2.16 Å | 0.106 |
| 4 | C1-O2-C3-O4 0°; O2-C3-C5-C6 131°; C3-C5-C6-N7 66°; C5-C6-N7-H24 -56°; C5-C6-O8-H26 178°; hydrogen bond N7-H···O4 2.13 Å | 0.119 |
| 5 | C1-O2-C3-O4 -3°; O2-C3-C5-C6 -53°; C3-C5-C6-N7 -170°; C5-C6-N7-H24 178°; C5-C6-O8-H26 -44° | 0.135 |